Isomers of C3H6S2 (calculated, isolated molecules, 298.15 K, ±0.2 kcal/mol)

isomer: ΔH relative to the lowest isomer listed (kcal/mol)
S/C=C\CS: 10.7
CS/C=C\S: 10.6
CSC(C)=S: 0.0